**Enthalpies of isomers (calculated, isolated molecules, 298.15 K, ±0.3 kcal/mol)**

**C6H6F2N2O3**

isomer: relative enthalpy (kcal/mol)
NC(=O)[C@@H]1C(=O)NC(=O)[C@H]1C(F)F: 0.0
NC(=O)[C@@H]1C(=O)NC(=O)[C@@H]1C(F)F: 3.4

**C10H10F2N6O4**

CO/C(=N/c1oc([C@@H](C)C(F)F)nc1[N+](=O)[O-])c1cn[nH]n1: 0.0
CO/C(=N\c1oc([C@@H](C)C(F)F)nc1[N+](=O)[O-])c1cn[nH]n1: 4.9

**C5H9NO2**

CN1C[C@@H](O)CC1=O: 0.0
C/N=C/CC(=O)OC: 16.5
CC(=O)CC/C=N/O: 42.1
O=NOC1CCCC1: 64.3
C=CC[C@@H](C)ON=O: 77.3
C1CON([C@@H]2CO2)C1: 80.7